One bond to hydrogen stretched or pressed, computed positions (Å) and forces (eV/Å, ±0.009). Atoms in the order of the SMILES, hydrogens last

molecule     bond   relaxed length (Å)  length (Å)  force on H, away from its neighbour (eV/Å)  energy above the relaxed shape (eV)
FC(F)(F)OCS  C6–H8  1.086               1.412       -4.542                                      1.008

FC(F)(F)OCS

10
positions, forces
F 1.898 1.542 0.637 0.002 -0.012 0.026
C 1.063 0.787 -0.046 0.033 0.109 -0.191
F 1.722 0.265 -1.088 0.030 0.043 0.066
F 0.106 1.569 -0.564 0.022 0.002 0.034
O 0.575 -0.154 0.772 -0.203 -0.258 -0.287
C -0.442 -0.990 0.205 0.447 -0.145 -3.780
S -2.118 -0.479 0.594 0.140 -0.003 -0.167
H -0.256 -1.106 -1.190 -0.533 0.292 4.502
H -0.309 -1.961 0.670 0.079 -0.032 -0.241
H -2.196 0.500 -0.312 -0.017 0.003 0.036